Computed proton affinities (gas phase, 298.15 K, ±1.9 kJ/mol)

CS(=O)C#[N+][O-]

ion formed: atom | proton affinity (kJ/mol)
- CS(=[OH+])C#[N+][O-]: O | 814

CSc1nc(C#N)co1

- CSc1[nH+]c(C#N)co1: N | 853
- CSc1nc(C#[NH+])co1: N | 795
- C[SH+]c1nc(C#N)co1: S | 734

NCc1cscc1Cl

- [NH3+]Cc1cscc1Cl: N | 922

C#Cc1cccc(F)n1

- C#Cc1cccc(F)[nH+]1: N | 888

O=[N+]([O-])c1nnc[nH]1

- O=[N+]([O-])c1n[nH+]c[nH]1: N | 847
- O=[N+]([O-])c1[nH]cn[nH+]1: N | 840

NC(=O)CC=O

- NC(=[OH+])CC=O: O | 875

NC(=O)c1c[nH]cn1

- NC(=O)c1c[nH]c[nH+]1: N | 924
- NC(=[OH+])c1c[nH]cn1: O | 911

CN(C)C=CS(C)(=O)=O

- C[NH+](C)C=CS(C)(=O)=O: N | 900
- CN(C)C=CS(C)(=O)=[OH+]: O | 886